Conformers (computed, isolated molecules, atoms numbered as in the SMILES, hydrogens last, machine-learned potential, ±0.4 kJ/mol)

**CC/C=N/C[SiH3]**

conformer,shape,ΔE (kJ/mol)
1,C1-C2-C3-N4 116°; C3-N4-C5-Si6 111°,0.00
2,C1-C2-C3-N4 0°; C3-N4-C5-Si6 -179°,12.03

**CC/C=N\C[SiH3]**

conformer,shape,ΔE (kJ/mol)
1,C1-C2-C3-N4 -178°; C3-N4-C5-Si6 98°,0.00
2,C1-C2-C3-N4 -127°; C3-N4-C5-Si6 91°,1.49
3,C1-C2-C3-N4 -92°; C3-N4-C5-Si6 -97°,1.74

**CCC/N=C/C#N**

conformer,shape,ΔE (kJ/mol)
1,C1-C2-C3-N4 65°; C2-C3-N4-C5 -121°,0.00
2,C1-C2-C3-N4 180°; C2-C3-N4-C5 179°,9.26

**CCC/N=C\C#N**

conformer,shape,ΔE (kJ/mol)
1,C1-C2-C3-N4 -176°; C2-C3-N4-C5 -110°,0.00
2,C1-C2-C3-N4 -65°; C2-C3-N4-C5 179°,3.47
3,C1-C2-C3-N4 180°; C2-C3-N4-C5 179°,4.26